Conformers (calculated, gas phase, atoms numbered as in the SMILES, hydrogens last, from a machine-learned potential, ±0.1 kcal/mol)

**O=C[C@H](O)/C=C/C(F)F**

| conformer | shape | energy above the lowest (kcal/mol) |
| --- | --- | --- |
| 1 | O1-C2-C3-O4 -1°; C2-C3-O4-H12 2°; C2-C3-C5-C6 118°; C5-C6-C7-F8 5°; hydrogen bond O4-H···O1 2.03 Å | 0.00 |
| 2 | O1-C2-C3-O4 -2°; C2-C3-O4-H12 4°; C2-C3-C5-C6 120°; C5-C6-C7-F8 -123°; hydrogen bond O4-H···O1 2.04 Å | 0.05 |
| 3 | O1-C2-C3-O4 0°; C2-C3-O4-H12 2°; C2-C3-C5-C6 -106°; C5-C6-C7-F8 -8°; hydrogen bond O4-H···O1 2.04 Å | 0.75 |
| 4 | O1-C2-C3-O4 6°; C2-C3-O4-H12 -9°; C2-C3-C5-C6 4°; C5-C6-C7-F8 -123°; hydrogen bond O4-H···O1 2.06 Å | 2.37 |

**O=C[C@H](O)/C=C\C(F)F**

| conformer | shape | energy above the lowest (kcal/mol) |
| --- | --- | --- |
| 1 | O1-C2-C3-O4 1°; C2-C3-O4-H12 1°; C2-C3-C5-C6 -88°; C5-C6-C7-F8 144°; hydrogen bond O4-H···O1 2.02 Å | 0.00 |
| 2 | O1-C2-C3-O4 -3°; C2-C3-O4-H12 4°; C2-C3-C5-C6 124°; C5-C6-C7-F8 -107°; hydrogen bond O4-H···O1 2.02 Å | 0.59 |
| 3 | O1-C2-C3-O4 -3°; C2-C3-O4-H12 4°; C2-C3-C5-C6 126°; C5-C6-C7-F8 -114°; hydrogen bond O4-H···O1 2.02 Å | 0.60 |
| 4 | O1-C2-C3-O4 0°; C2-C3-O4-H12 2°; C2-C3-C5-C6 -89°; C5-C6-C7-F8 -84°; hydrogen bond O4-H···O1 2.01 Å | 0.76 |
| 5 | O1-C2-C3-O4 0°; C2-C3-O4-H12 2°; C2-C3-C5-C6 -84°; C5-C6-C7-F8 19°; hydrogen bond O4-H···O1 2.02 Å | 0.83 |

**O=C[C@H](O)/C=C/[C@H]1CO1**

| conformer | shape | energy above the lowest (kcal/mol) |
| --- | --- | --- |
| 1 | O1-C2-C3-O4 -1°; C2-C3-O4-H12 2°; C2-C3-C5-C6 117°; C5-C6-C7-C8 -69°; hydrogen bond O4-H···O1 2.03 Å | 0.00 |
| 2 | O1-C2-C3-O4 1°; C2-C3-O4-H12 2°; C2-C3-C5-C6 -107°; C5-C6-C7-C8 152°; hydrogen bond O4-H···O1 2.04 Å | 0.07 |
| 3 | O1-C2-C3-O4 -1°; C2-C3-O4-H12 2°; C2-C3-C5-C6 117°; C5-C6-C7-C8 37°; hydrogen bond O4-H···O1 2.04 Å | 2.46 |
| 4 | O1-C2-C3-O4 6°; C2-C3-O4-H12 -8°; C2-C3-C5-C6 17°; C5-C6-C7-C8 -67°; hydrogen bond O4-H···O1 2.06 Å | 2.54 |

**O=C[C@H](O)/C=C/[C@@H]1CO1**

| conformer | shape | energy above the lowest (kcal/mol) |
| --- | --- | --- |
| 1 | O1-C2-C3-O4 -1°; C2-C3-O4-H12 3°; C2-C3-C5-C6 119°; C5-C6-C7-C8 72°; hydrogen bond O4-H···O1 2.03 Å | 0.00 |
| 2 | O1-C2-C3-O4 -1°; C2-C3-O4-H12 1°; C2-C3-C5-C6 118°; C5-C6-C7-C8 -152°; hydrogen bond O4-H···O1 2.04 Å | 0.17 |
| 3 | O1-C2-C3-O4 1°; C2-C3-O4-H12 2°; C2-C3-C5-C6 -105°; C5-C6-C7-C8 -150°; hydrogen bond O4-H···O1 2.04 Å | 0.25 |
| 4 | O1-C2-C3-O4 0°; C2-C3-O4-H12 2°; C2-C3-C5-C6 -108°; C5-C6-C7-C8 68°; hydrogen bond O4-H···O1 2.04 Å | 0.62 |
| 5 | O1-C2-C3-O4 5°; C2-C3-O4-H12 -7°; C2-C3-C5-C6 14°; C5-C6-C7-C8 -151°; hydrogen bond O4-H···O1 2.05 Å | 2.00 |

**O=C[C@H](O)/C=C\[C@H]1CO1**

| conformer | shape | energy above the lowest (kcal/mol) |
| --- | --- | --- |
| 1 | O1-C2-C3-O4 1°; C2-C3-O4-H12 1°; C2-C3-C5-C6 -76°; C5-C6-C7-C8 -65°; hydrogen bond O4-H···O1 2.02 Å | 0.00 |
| 2 | O1-C2-C3-O4 1°; C2-C3-O4-H12 2°; C2-C3-C5-C6 -92°; C5-C6-C7-C8 145°; hydrogen bond O4-H···O1 2.05 Å | 0.60 |
| 3 | O1-C2-C3-O4 151°; C2-C3-O4-H12 165°; C2-C3-C5-C6 -166°; C5-C6-C7-C8 -92°; hydrogen bond O4-H···O9 1.95 Å | 1.99 |

**O=C/C=C/[C@H](O)C(=O)O**

| conformer | shape | energy above the lowest (kcal/mol) |
| --- | --- | --- |
| 1 | O1-C2-C3-C4 -180°; C3-C4-C5-O6 3°; C4-C5-O6-H14 -120°; C4-C5-C7-O8 121°; C5-C7-O9-H15 180°; hydrogen bond O6-H···O8 2.06 Å | 0.00 |
| 2 | O1-C2-C3-C4 1°; C3-C4-C5-O6 3°; C4-C5-O6-H14 -120°; C4-C5-C7-O8 120°; C5-C7-O9-H15 179°; hydrogen bond O6-H···O8 2.05 Å | 1.42 |
| 3 | O1-C2-C3-C4 178°; C3-C4-C5-O6 -2°; C4-C5-O6-H14 79°; C4-C5-C7-O8 -53°; C5-C7-O9-H15 0°; hydrogen bond O9-H···O6 1.92 Å | 3.16 |
| 4 | O1-C2-C3-C4 4°; C3-C4-C5-O6 -128°; C4-C5-O6-H14 -115°; C4-C5-C7-O8 115°; C5-C7-O9-H15 179°; hydrogen bond O6-H···O8 2.06 Å | 3.21 |
| 5 | O1-C2-C3-C4 -180°; C3-C4-C5-O6 -15°; C4-C5-O6-H14 -33°; C4-C5-C7-O8 -43°; C5-C7-O9-H15 -1°; hydrogen bond O9-H···O6 1.97 Å | 3.47 |